Electron affinities of radicals, computed (gas phase, 298.15 K, from a machine-learned potential, ±0.02 eV)

{"radical": "[O]C(=O)c1cnccc1C1CC1", "anion": "O=C([O-])c1cnccc1C1CC1", "electron_affinity_ev": 3.804}
{"radical": "[CH2]S(=O)(=O)c1ccc(C#N)c(C(F)(F)F)c1", "anion": "[CH2-]S(=O)(=O)c1ccc(C#N)c(C(F)(F)F)c1", "electron_affinity_ev": 3.093}
{"radical": "NCC(C[O])CC(N)=O", "anion": "NCC(C[O-])CC(N)=O", "electron_affinity_ev": 2.331}
{"radical": "NCC([CH]C(N)=O)CO", "anion": "NCC([CH-]C(N)=O)CO", "electron_affinity_ev": 2.110}
{"radical": "[NH]C(=O)CC(CN)CO", "anion": "[NH-]C(=O)CC(CN)CO", "electron_affinity_ev": 3.263}
{"radical": "O=C([CH]Br)C=CCC(F)(F)F", "anion": "O=C(C=CCC(F)(F)F)[CH-]Br", "electron_affinity_ev": 2.492}
{"radical": "[NH]C(=O)N1CCN(C(F)(F)F)CC1", "anion": "[NH-]C(=O)N1CCN(C(F)(F)F)CC1", "electron_affinity_ev": 2.974}
{"radical": "N#Cc1cccc2cc([O])[nH]c12", "anion": "N#Cc1cccc2cc([O-])[nH]c12", "electron_affinity_ev": 2.624}
{"radical": "N#Cc1cccc2c1[N]C(O)=C2", "anion": "N#Cc1cccc2cc(O)[n-]c12", "electron_affinity_ev": 2.980}
{"radical": "[CH2]C(=O)NCCC(Br)C(N)=O", "anion": "[CH2-]C(=O)NCCC(Br)C(N)=O", "electron_affinity_ev": 2.266}
{"radical": "CC(=O)[N]CCC(Br)C(N)=O", "anion": "CC(=O)[N-]CCC(Br)C(N)=O", "electron_affinity_ev": 3.524}
{"radical": "CC(=O)NCC[C](Br)C(N)=O", "anion": "CC(=O)NCC[C-](Br)C(N)=O", "electron_affinity_ev": 2.361}
{"radical": "CC(=O)NCCC(Br)C([NH])=O", "anion": "CC(=O)NCCC(Br)C([NH-])=O", "electron_affinity_ev": 3.718}
{"radical": "[O]B(O)c1cccc2nonc12", "anion": "[O-]B(O)c1cccc2nonc12", "electron_affinity_ev": 3.552}